Molecules relaxed and distorted, calculated positions (Å). Atoms in the order of the SMILES, hydrogens last

## CS(=O)(=O)[C@@H]1CC[C@H](CF)CC1

11.30 eV higher:
{"atoms": ["C", "S", "O", "O", "C", "C", "C", "C", "C", "F", "C", "C", "H", "H", "H", "H", "H", "H", "H", "H", "H", "H", "H", "H", "H", "H", "H"],
 "positions": [[-0.57, 2.2, 2.61], [0.13, 0.71, 2.2], [1.31, 0.94, 1.42], [0.08, -0.05, 3.2], [-0.96, -0.03, 0.86], [-0.5, -1.57, 0.58], [0.36, -1.66, -0.34], [0.44, -0.84, -1.63], [1.79, -1.07, -2.3], [1.62, -0.48, -3.55], [-0.03, 0.48, -1.55], [-0.95, 0.83, -0.42], [-1.7, 1.92, 2.91], [-0.04, 2.45, 3.43], [-0.45, 2.91, 1.69], [-2.0, 0.0, 1.42], [-0.42, -1.9, 1.44], [-1.47, -1.87, 0.18], [1.42, -1.32, 0.25], [0.63, -2.7, -0.59], [-0.53, -1.23, -2.23], [2.48, -0.59, -2.03], [2.02, -2.26, -2.8], [0.04, 1.14, -2.24], [1.14, 1.12, -0.88], [-1.16, 2.01, -0.25], [-1.95, 0.7, -1.26]]}

Relaxed:
{"atoms": ["C", "S", "O", "O", "C", "C", "C", "C", "C", "F", "C", "C", "H", "H", "H", "H", "H", "H", "H", "H", "H", "H", "H", "H", "H", "H", "H"],
 "positions": [[-0.62, 2.19, 2.54], [0.08, 0.63, 2.1], [1.39, 0.88, 1.56], [-0.05, -0.23, 3.24], [-1.02, 0.0, 0.83], [-0.67, -1.47, 0.54], [0.56, -1.63, -0.35], [0.41, -0.83, -1.64], [1.63, -1.03, -2.51], [1.47, -0.37, -3.72], [0.18, 0.64, -1.33], [-1.04, 0.84, -0.44], [-1.65, 2.05, 2.86], [-0.01, 2.55, 3.37], [-0.55, 2.88, 1.71], [-1.99, 0.04, 1.33], [-0.55, -2.01, 1.48], [-1.54, -1.9, 0.04], [1.45, -1.29, 0.19], [0.7, -2.69, -0.57], [-0.46, -1.22, -2.19], [2.52, -0.62, -2.02], [1.79, -2.08, -2.73], [0.04, 1.2, -2.26], [1.06, 1.04, -0.84], [-1.18, 1.9, -0.21], [-1.94, 0.54, -0.99]]}

## O=C[C@H](/C=C/C1CCC1)[N+](=O)[O-]

10.07 eV higher:
{"atoms": ["O", "C", "C", "C", "C", "C", "C", "C", "C", "N", "O", "O", "H", "H", "H", "H", "H", "H", "H", "H", "H", "H", "H"],
 "positions": [[3.75, -0.5, 0.65], [3.5, -0.94, -0.39], [2.26, 0.05, -0.96], [0.86, -0.29, -0.71], [0.31, 0.18, 0.27], [-1.47, -0.28, 0.31], [-2.49, 0.61, 0.25], [-2.99, 0.07, 1.63], [-1.69, -0.34, 1.96], [2.52, 0.51, -2.4], [2.89, 1.55, -2.6], [2.58, -0.61, -2.93], [3.65, -1.8, -1.17], [2.46, 1.23, -0.47], [0.58, -1.2, -1.15], [0.37, 0.98, 0.58], [-1.41, -1.15, -0.06], [-3.02, 0.74, -0.77], [-1.98, 1.72, 0.65], [-3.34, 0.78, 2.27], [-3.88, -0.49, 1.23], [-1.69, -1.57, 2.44], [-1.34, 0.45, 2.53]]}

Relaxed:
{"atoms": ["O", "C", "C", "C", "C", "C", "C", "C", "C", "N", "O", "O", "H", "H", "H", "H", "H", "H", "H", "H", "H", "H", "H"],
 "positions": [[3.94, -0.68, 0.6], [3.36, -0.82, -0.45], [2.33, 0.2, -0.92], [0.95, -0.33, -0.71], [0.07, 0.27, 0.1], [-1.29, -0.23, 0.39], [-2.48, 0.76, 0.25], [-3.12, 0.09, 1.49], [-1.72, -0.42, 1.87], [2.55, 0.44, -2.39], [2.77, 1.58, -2.75], [2.49, -0.54, -3.12], [3.52, -1.68, -1.11], [2.49, 1.15, -0.42], [0.69, -1.24, -1.23], [0.37, 1.18, 0.61], [-1.49, -1.14, -0.18], [-3.03, 0.76, -0.69], [-2.16, 1.78, 0.47], [-3.64, 0.73, 2.2], [-3.78, -0.73, 1.2], [-1.62, -1.42, 2.29], [-1.2, 0.29, 2.51]]}